Computed electron affinities of radicals (isolated molecules, 298.15 K, ±2 kJ/mol)

radical: anion; electron affinity (kJ/mol)
O=C1[CH]C(CO)CCN1: O=C1[CH-]C(CO)CCN1; 174
[O]CC1CCNC(=O)C1: O=C1CC(C[O-])CCN1; 218
O=C1CC(CO)CC[N]1: O=C1CC(CO)CC[N-]1; 259
O=C1CC(Cl)CC[N]1: O=C1CC(Cl)CC[N-]1; 270
O=C1[CH]C(O)CCN1: O=C1[CH-]C(O)CCN1; 188
[O]C1CCNC(=O)C1: O=C1CC([O-])CCN1; 235
O=C1CC(O)CC[N]1: O=C1CC(O)CC[N-]1; 249
O=C1[CH]C(O)CCN1O: O=C1[CH-]C(O)CCN1O; 226
[O]C1CCN(O)C(=O)C1: O=C1CC([O-])CCN1O; 255
[O]N1CCC(O)CC1=O: O=C1CC(O)CCN1[O-]; 158
O=C1[CH]C(S)CCN1F: O=C1[CH-]C(S)CCN1F; 221
O=C1CC([S])CCN1F: O=C1CC([S-])CCN1F; 263
O=C1[CH]C(S)CCN1O: O=C1[CH-]C(S)CCN1O; 212
O=C1CC([S])CCN1O: O=C1CC([S-])CCN1O; 256
[O]N1CCC(S)CC1=O: O=C1CC(S)CCN1[O-]; 168
O=C1[CH]CCCN1Br: O=C1[CH-]CCCN1Br; 174
O=C1[CH]CCCN1Cl: O=C1[CH-]CCCN1Cl; 172
O=C1[CH]CCCN1F: O=C1[CH-]CCCN1F; 166
O=C1[CH]CCCN1O: O=C1[CH-]CCCN1O; 171
[O]N1CCCCC1=O: O=C1CCCCN1[O-]; 144
O=CN1CCC[CH]C1=O: O=CN1CCC[CH-]C1=O; 204
[C]#CC1CC(=O)N(F)C1: [C-]#CC1CC(=O)N(F)C1; 341
C#CC1[CH]C(=O)N(F)C1: C#CC1[CH-]C(=O)N(F)C1; 231